Conformers, calculated (isolated molecules, atoms numbered as in the SMILES, hydrogens last, ±0.1 kcal/mol)

COCCNC(=O)[C@@H](N)c1ccco1:

{"conformer": "1", "shape": "C1-O2-C3-C4 -177°; O2-C3-C4-N5 59°; C3-C4-N5-C6 132°; C4-N5-C6-O7 0°; N5-C6-C8-N9 -158°; hydrogen bond N9-H···O7 2.13 Å", "delta_e_kcal_per_mol": 0.00}
{"conformer": "2", "shape": "C1-O2-C3-C4 -175°; O2-C3-C4-N5 64°; C3-C4-N5-C6 83°; C4-N5-C6-O7 7°; N5-C6-C8-N9 17°", "delta_e_kcal_per_mol": 0.24}
{"conformer": "3", "shape": "C1-O2-C3-C4 177°; O2-C3-C4-N5 -61°; C3-C4-N5-C6 -124°; C4-N5-C6-O7 -2°; N5-C6-C8-N9 11°", "delta_e_kcal_per_mol": 0.41}
{"conformer": "4", "shape": "C1-O2-C3-C4 -74°; O2-C3-C4-N5 -53°; C3-C4-N5-C6 -154°; C4-N5-C6-O7 1°; N5-C6-C8-N9 -158°; hydrogen bond N9-H···O7 2.13 Å", "delta_e_kcal_per_mol": 1.15}
{"conformer": "5", "shape": "C1-O2-C3-C4 -175°; O2-C3-C4-N5 63°; C3-C4-N5-C6 92°; C4-N5-C6-O7 7°; N5-C6-C8-N9 135°", "delta_e_kcal_per_mol": 1.48}

O=C[C@H]1CC[C@H]([N+](=O)[O-])CC1:

{"conformer": "1", "shape": "O1-C2-C3-C4 -2°; C5-C6-N7-O8 118°; C2 on C3 equatorial; N7 on C6 equatorial", "delta_e_kcal_per_mol": 0.00}
{"conformer": "2", "shape": "O1-C2-C3-C4 119°; C5-C6-N7-O8 119°; C2 on C3 equatorial; N7 on C6 equatorial", "delta_e_kcal_per_mol": 0.79}
{"conformer": "3", "shape": "O1-C2-C3-C4 -10°; C5-C6-N7-O8 105°", "delta_e_kcal_per_mol": 4.66}
{"conformer": "4", "shape": "O1-C2-C3-C4 -2°; C5-C6-N7-O8 125°", "delta_e_kcal_per_mol": 5.15}
{"conformer": "5", "shape": "O1-C2-C3-C4 -7°; C5-C6-N7-O8 -65°", "delta_e_kcal_per_mol": 5.41}

CC(=O)N[C@@H]1C[C@@H](C(N)=O)CCS1:

{"conformer": "1", "shape": "C1-C2-N4-C5 -176°; C2-N4-C5-C6 -30°; C6-C7-C8-N9 -73°; C7-C8-N9-H22 6°; N4 on C5 axial; C8 on C7 equatorial; hydrogen bond N9-H···O3 2.21 Å", "delta_e_kcal_per_mol": 0.00}
{"conformer": "2", "shape": "C1-C2-N4-C5 -179°; C2-N4-C5-C6 -76°; C6-C7-C8-N9 11°; C7-C8-N9-H22 0°; hydrogen bond N9-H···O3 2.05 Å", "delta_e_kcal_per_mol": 2.26}
{"conformer": "3", "shape": "C1-C2-N4-C5 179°; C2-N4-C5-C6 -76°; C6-C7-C8-N9 10°; C7-C8-N9-H22 177°; hydrogen bond N9-H···O3 2.06 Å", "delta_e_kcal_per_mol": 2.60}
{"conformer": "4", "shape": "C1-C2-N4-C5 -173°; C2-N4-C5-C6 -69°; C6-C7-C8-N9 -75°; C7-C8-N9-H22 171°", "delta_e_kcal_per_mol": 4.01}

N=C(CBr)C1CCC1:

{"conformer": "1", "shape": "N1-C2-C3-Br4 120°; N1-C2-C5-C6 16°", "delta_e_kcal_per_mol": 0.00}
{"conformer": "2", "shape": "N1-C2-C3-Br4 123°; N1-C2-C5-C6 26°", "delta_e_kcal_per_mol": 0.99}
{"conformer": "3", "shape": "N1-C2-C3-Br4 -113°; N1-C2-C5-C6 -109°", "delta_e_kcal_per_mol": 1.04}
{"conformer": "4", "shape": "N1-C2-C3-Br4 -120°; N1-C2-C5-C6 -25°", "delta_e_kcal_per_mol": 1.37}
{"conformer": "5", "shape": "N1-C2-C3-Br4 -110°; N1-C2-C5-C6 -166°", "delta_e_kcal_per_mol": 2.15}

18
N=C(CBr)C1CCC1 conformer 1, 0.00 kcal/mol
N -0.08 -2.30 -0.55
C -0.28 -1.07 -0.81
C -0.36 -0.68 -2.26
Br -2.09 0.11 -2.68
C -0.41 0.03 0.19
C 0.06 -0.19 1.65
C 0.57 1.28 1.64
C 0.58 1.23 0.10
H -0.02 -2.44 0.45
H 0.37 0.08 -2.51
H -0.24 -1.55 -2.89
H -1.43 0.41 0.18
H -0.68 -0.47 2.39
H 0.90 -0.88 1.68
H -0.20 1.96 2.01
H 1.51 1.49 2.14
H 1.55 0.90 -0.28
H 0.25 2.11 -0.45

18
N=C(CBr)C1CCC1 conformer 2, 0.99 kcal/mol
N -1.29 1.74 -0.60
C -0.99 0.51 -0.77
C -1.56 -0.16 -1.98
Br -0.15 -0.89 -3.11
C -0.13 -0.32 0.14
C 0.01 0.03 1.63
C 1.50 -0.37 1.55
C 1.42 -0.18 0.02
H -0.89 2.09 0.27
H -2.11 0.56 -2.59
H -2.18 -1.01 -1.72
H -0.39 -1.38 0.03
H -0.63 -0.49 2.33
H -0.08 1.11 1.80
H 2.22 0.23 2.10
H 1.64 -1.42 1.80
H 1.68 0.84 -0.27
H 1.94 -0.88 -0.63

18
N=C(CBr)C1CCC1 conformer 3, 1.04 kcal/mol
N -0.16 -0.25 2.19
C -0.65 -0.40 1.02
C -2.12 -0.56 0.75
Br -2.52 -2.35 0.09
C 0.24 -0.37 -0.18
C 0.11 0.87 -1.11
C 1.64 0.80 -1.31
C 1.73 -0.05 -0.02
H -0.90 -0.27 2.89
H -2.46 0.12 -0.03
H -2.71 -0.43 1.65
H 0.09 -1.28 -0.77
H -0.52 0.78 -1.99
H -0.17 1.75 -0.54
H 1.90 0.21 -2.19
H 2.19 1.74 -1.34
H 2.43 -0.88 0.01
H 1.88 0.57 0.87

18
N=C(CBr)C1CCC1 conformer 4, 1.37 kcal/mol
N 0.07 2.09 0.04
C -0.06 1.05 -0.69
C -0.54 1.10 -2.11
Br -2.17 0.05 -2.33
C 0.28 -0.29 -0.12
C 1.28 -0.38 1.05
C 0.40 -1.47 1.68
C -0.77 -0.97 0.81
H -0.24 2.93 -0.47
H -0.78 2.11 -2.42
H 0.19 0.65 -2.79
H 0.55 -0.98 -0.92
H 1.25 0.55 1.62
H 2.32 -0.62 0.80
H 0.72 -2.47 1.37
H 0.27 -1.46 2.76
H -1.34 -0.20 1.33
H -1.44 -1.69 0.37

C=CC(C=C)C[C@@H](C=C)C(C)=O:

{"conformer": "1", "shape": "C1-C2-C3-C4 114°; C2-C3-C4-C5 120°; C2-C3-C6-C7 60°; C3-C6-C7-C8 161°; C6-C7-C8-C9 -125°", "delta_e_kcal_per_mol": 0.00}
{"conformer": "2", "shape": "C1-C2-C3-C4 -108°; C2-C3-C4-C5 -113°; C2-C3-C6-C7 68°; C3-C6-C7-C8 67°; C6-C7-C8-C9 -124°", "delta_e_kcal_per_mol": 0.94}
{"conformer": "3", "shape": "C1-C2-C3-C4 121°; C2-C3-C4-C5 -127°; C2-C3-C6-C7 172°; C3-C6-C7-C8 176°; C6-C7-C8-C9 7°", "delta_e_kcal_per_mol": 1.06}
{"conformer": "4", "shape": "C1-C2-C3-C4 -23°; C2-C3-C4-C5 123°; C2-C3-C6-C7 55°; C3-C6-C7-C8 58°; C6-C7-C8-C9 -127°", "delta_e_kcal_per_mol": 1.07}
{"conformer": "5", "shape": "C1-C2-C3-C4 117°; C2-C3-C4-C5 -8°; C2-C3-C6-C7 64°; C3-C6-C7-C8 72°; C6-C7-C8-C9 14°", "delta_e_kcal_per_mol": 1.95}

NC(=O)[C@@H]1C(=O)NC(=O)[C@@H]1CO:

{"conformer": "1", "shape": "H13-N1-C2-O3 178°; N1-C2-C4-C5 -24°; C8-C10-C11-O12 156°; C10-C11-O12-H20 66°; hydrogen bond N1-H···O6 1.95 Å; hydrogen bond O12-H···O3 1.84 Å", "delta_e_kcal_per_mol": 0.00}
{"conformer": "2", "shape": "H13-N1-C2-O3 -2°; N1-C2-C4-C5 -23°; C8-C10-C11-O12 -65°; C10-C11-O12-H20 -165°; hydrogen bond N1-H···O6 1.98 Å", "delta_e_kcal_per_mol": 0.29}
{"conformer": "3", "shape": "H13-N1-C2-O3 -166°; N1-C2-C4-C5 -52°; C8-C10-C11-O12 69°; C10-C11-O12-H20 -62°; hydrogen bond N1-H···O6 2.11 Å; hydrogen bond O12-H···O9 2.15 Å", "delta_e_kcal_per_mol": 2.99}